Geometry (computed, isolated molecules, Å, at the energy minimum)

O=C[C@@H]1CCC[C@H]1F, C6H9FO

17
O=C[C@@H]1CCC[C@H]1F
H 1.083 1.836 0.330
C -0.917 -0.827 -0.336
C 0.723 1.000 -0.263
C -1.188 0.977 1.372
H 0.665 -1.338 -1.726
H -2.252 0.757 1.578
O -0.467 1.376 2.254
H 1.471 -0.457 1.084
C -0.751 0.693 -0.040
H 0.666 -2.349 -0.285
C 1.428 -0.311 0.003
H -1.367 1.298 -0.707
H -1.323 -1.338 0.540
H 2.442 -0.315 -0.390
C 0.501 -1.337 -0.650
F 0.894 1.337 -1.610
H -1.607 -1.003 -1.156

Rotational constants (GHz): 2.919, 1.770, 1.496

C=CC(C)(C)COC, C7H14O

22
C=CC(C)(C)COC
O -0.352 0.892 1.627
H -1.246 -0.720 -1.956
H 0.336 -0.717 -3.764
C 1.640 -0.426 -0.004
C -0.958 2.064 2.116
H 2.147 -1.321 -0.363
C 0.679 -0.625 -2.744
H 1.745 -0.539 -2.589
C -0.186 -0.625 -1.732
H -0.536 2.955 1.641
H -1.520 -1.799 0.287
H 1.820 -0.332 1.065
C 0.142 -0.512 -0.266
H 0.021 -2.641 0.102
H 2.079 0.440 -0.499
C -0.446 -1.725 0.462
H -0.772 2.106 3.185
H -1.614 0.721 0.008
H -0.279 -1.640 1.533
H -2.038 2.053 1.939
C -0.540 0.760 0.236
H -0.119 1.631 -0.283

Rotational constants (GHz): 3.536, 1.167, 1.113

CO[C@@H]1C[C@@H](S)c2ccccc21, C10H12OS

24
CO[C@@H]1C[C@@H](S)c2ccccc21
H 2.059 1.748 -2.387
C -0.012 1.439 -1.294
C 0.260 -0.313 0.292
H -1.815 -0.797 1.956
O -1.331 1.150 1.411
S 0.827 2.140 -2.735
H -1.068 1.642 -1.485
H 0.644 -3.162 -2.267
H -0.090 2.983 0.279
C -1.806 0.219 2.358
C 0.532 -2.357 -1.554
H 0.791 -3.644 0.143
C 0.614 -2.631 -0.190
H 0.293 -0.836 -3.067
H -2.821 0.512 2.609
C 0.194 -0.040 -1.074
H 0.557 -1.819 1.803
C 0.039 0.959 1.079
C 0.400 2.038 0.061
H 0.640 1.007 1.994
C 0.479 -1.607 0.745
C 0.327 -1.056 -2.008
H -1.192 0.236 3.265
H 1.480 2.189 0.066

Rotational constants (GHz): 1.017, 0.781, 0.481

CO[C@@H]1C[C@H](S)c2ccccc21, C10H12OS

24
CO[C@@H]1C[C@H](S)c2ccccc21
O -2.075 0.226 -0.237
H -1.110 2.040 -0.108
S -0.428 -1.881 -2.421
C 1.807 -0.147 2.065
C 0.425 -0.335 -1.961
H 3.393 -1.494 1.547
H -2.758 1.318 1.385
C -0.496 0.898 -1.885
C 0.292 0.415 0.298
C -2.583 0.282 1.078
H 0.080 1.784 -2.156
H 2.690 -1.722 -0.819
H 0.137 1.189 2.303
C 1.020 -0.387 -0.580
H -1.357 -1.798 -1.460
H -3.528 -0.254 1.076
H -1.363 0.825 -2.535
H 1.188 -0.225 -2.731
H -1.905 -0.190 1.793
C 0.684 0.548 1.624
C 2.133 -1.090 -0.141
H 2.131 -0.050 3.092
C -0.899 1.010 -0.416
C 2.522 -0.963 1.189

Rotational constants (GHz): 1.037, 0.822, 0.552